Computed conformers (isolated molecules, atoms numbered as in the SMILES, hydrogens last, ±0.4 kJ/mol):

C[C@](O)(C#N)CCO:

| conformer | shape | relative energy (kJ/mol) |
| --- | --- | --- |
| 1 | C1-C2-O3-H12 164°; C1-C2-C6-C7 172°; C2-C6-C7-O8 59°; C6-C7-O8-H17 -168°; hydrogen bond O3-H···O8 1.92 Å | 0.0 |
| 2 | C1-C2-O3-H12 -59°; C1-C2-C6-C7 -175°; C2-C6-C7-O8 77°; C6-C7-O8-H17 -56°; hydrogen bond O8-H···O3 2.06 Å | 10.3 |
| 3 | C1-C2-O3-H12 81°; C1-C2-C6-C7 -53°; C2-C6-C7-O8 -56°; C6-C7-O8-H17 180°; hydrogen bond O3-H···O8 1.94 Å | 12.8 |
| 4 | C1-C2-O3-H12 79°; C1-C2-C6-C7 -57°; C2-C6-C7-O8 -57°; C6-C7-O8-H17 -78°; hydrogen bond O3-H···O8 1.97 Å | 14.5 |
| 5 | C1-C2-O3-H12 -59°; C1-C2-C6-C7 174°; C2-C6-C7-O8 -84°; C6-C7-O8-H17 73° | 14.9 |

17
C[C@](O)(C#N)CCO conformer 1, 0.0 kJ/mol
C -1.3954 -1.5993 -0.4198
C -0.1636 -0.7356 -0.2081
O 0.6074 -0.8280 -1.3852
C 0.6122 -1.2723 0.9437
N 1.2143 -1.6516 1.8556
C -0.5544 0.7162 0.0989
C 0.6029 1.6020 0.5075
O 1.5562 1.6100 -0.5581
H -1.9963 -1.6476 0.4859
H -1.9857 -1.1708 -1.2271
H -1.0912 -2.6042 -0.7012
H 1.2415 -0.0990 -1.3644
H -1.2921 0.7248 0.9026
H -1.0274 1.1100 -0.8017
H 0.2409 2.6142 0.6966
H 1.0629 1.2190 1.4208
H 2.3677 2.0123 -0.2459

17
C[C@](O)(C#N)CCO conformer 2, 10.3 kJ/mol
C 1.3771 1.3064 -0.6694
C 0.5548 0.2814 0.0987
O -0.0132 0.8634 1.2684
C 1.4365 -0.8430 0.4999
N 2.1432 -1.7038 0.8113
C -0.6028 -0.2541 -0.7412
C -1.5373 -1.1949 0.0075
O -2.4233 -0.5162 0.8739
H 1.8046 0.8618 -1.5660
H 0.7283 2.1332 -0.9498
H 2.1920 1.6841 -0.0530
H 0.6943 1.2003 1.8247
H -1.1755 0.6013 -1.1024
H -0.1761 -0.7673 -1.6044
H -2.1634 -1.7192 -0.7113
H -0.9550 -1.9489 0.5482
H -1.8840 0.0154 1.4650

17
C[C@](O)(C#N)CCO conformer 3, 12.8 kJ/mol
C -1.4867 -0.3876 0.6273
C -0.1757 0.3678 0.8305
O 0.7129 -0.3802 1.6385
C -0.4637 1.6095 1.5819
N -0.7244 2.5974 2.1224
C 0.4856 0.7809 -0.4958
C 0.6779 -0.3597 -1.4720
O 1.4395 -1.3797 -0.8252
H -1.9422 -0.5832 1.5945
H -2.1821 0.1869 0.0164
H -1.2833 -1.3409 0.1435
H 1.1294 -1.0240 1.0526
H 1.4500 1.2294 -0.2575
H -0.1268 1.5433 -0.9792
H 1.2076 0.0086 -2.3521
H -0.2860 -0.7577 -1.7955
H 1.5680 -2.1109 -1.4303

17
C[C@](O)(C#N)CCO conformer 4, 14.5 kJ/mol
C 1.1609 0.5020 1.1707
C 0.8132 -0.3510 -0.0471
O 0.4786 -1.6689 0.3472
C 2.0183 -0.4685 -0.8963
N 2.9553 -0.4999 -1.5721
C -0.2965 0.2699 -0.9120
C -1.5885 0.5316 -0.1581
O -2.1209 -0.6474 0.4504
H 1.4273 1.5168 0.8779
H 0.3099 0.5342 1.8483
H 1.9996 0.0517 1.6950
H -0.4290 -1.6214 0.6748
H -0.4818 -0.4054 -1.7493
H 0.0608 1.2143 -1.3271
H -1.4277 1.2331 0.6570
H -2.3228 0.9763 -0.8312
H -2.5565 -1.1674 -0.2281

C[C@](O)(C#N)CF:

| conformer | shape | relative energy (kJ/mol) |
| --- | --- | --- |
| 1 | C1-C2-O3-H11 174°; C1-C2-C6-F7 -174° | 0.0 |
| 2 | C1-C2-O3-H11 69°; C1-C2-C6-F7 -64° | 5.4 |
| 3 | C1-C2-O3-H11 -68°; C1-C2-C6-F7 174° | 11.3 |

13
C[C@](O)(C#N)CF conformer 1, 0.0 kJ/mol
C -1.0425 -0.6164 -0.8092
C 0.0523 0.2235 -0.1773
O -0.3441 1.5726 -0.2675
C 1.3283 0.0155 -0.9063
N 2.3208 -0.1576 -1.4730
C 0.2438 -0.1664 1.2795
F 1.1552 0.7007 1.8549
H -1.1685 -0.3245 -1.8480
H -1.9739 -0.4385 -0.2764
H -0.7909 -1.6742 -0.7677
H 0.2990 2.1032 0.2138
H 0.6254 -1.1814 1.3750
H -0.7049 -0.0564 1.8021

13
C[C@](O)(C#N)CF conformer 2, 5.4 kJ/mol
C 0.7798 0.2224 -1.1088
C -0.3488 0.0738 -0.0948
O -1.3565 -0.7980 -0.5659
C -0.9891 1.3813 0.1390
N -1.4318 2.4258 0.3586
C 0.1683 -0.4200 1.2537
F 0.6886 -1.6899 1.0584
H 0.3703 0.5528 -2.0591
H 1.2667 -0.7414 -1.2424
H 1.5167 0.9461 -0.7652
H -0.9740 -1.6807 -0.5767
H 0.9587 0.2227 1.6362
H -0.6490 -0.4950 1.9671

13
C[C@](O)(C#N)CF conformer 3, 11.3 kJ/mol
C 0.2799 -1.3294 0.0457
C -0.1386 0.1129 -0.2194
O -1.4400 0.1864 -0.7626
C 0.8378 0.7469 -1.1350
N 1.6092 1.1864 -1.8754
C -0.1842 0.8755 1.0929
F -0.4385 2.2062 0.8760
H 0.2649 -1.8956 -0.8832
H -0.4249 -1.7791 0.7422
H 1.2852 -1.3765 0.4597
H -1.4295 -0.1796 -1.6505
H -0.9900 0.4608 1.6971
H 0.7687 0.7850 1.6126